Computed electron affinities of radicals (gas phase, 298.15 K, ±2 kJ/mol)

radical: anion; electron affinity (kJ/mol)
COP(=O)(OC)C(C)CCC[NH]: COP(=O)(OC)C(C)CCC[NH-]; 108.3